# Geometry and vibrations of FC(F)[C@H]1CC[C@H]2CCCC[C@@H]21, C10H16F2, calculated (isolated molecules, Å, at the energy minimum)

Harmonic vibrations (cm^-1): 36, 78, 114, 160, 188, 277, 282, 320, 345, 388, 410, 472, 488, 519, 564, 596, 659, 796, 808, 855, 874, 882, 932, 946, 960, 984, 1029, 1054, 1071, 1079, 1084, 1108, 1113, 1124, 1136, 1163, 1173, 1212, 1231, 1239, 1260, 1282, 1292, 1308, 1322, 1325, 1333, 1350, 1359, 1376, 1378, 1384, 1390, 1403, 1412, 1450, 1489, 1492, 1496, 1498, 1507, 1514, 2960, 2979, 3011, 3015, 3020, 3024, 3035, 3052, 3064, 3069, 3076, 3077, 3080, 3094, 3095, 3115
Zero-point energy: 653 kJ/mol
Entropy at 298.15 K (vibrations below 60 cm^-1 counted as 60): 427.1 J/(mol K)
Rotational constants (GHz): 1.600, 0.636, 0.480

28
FC(F)[C@H]1CC[C@H]2CCCC[C@@H]21 C10H16F2
H -1.2732 2.4426 0.6948
H 0.3214 1.5158 -2.6363
H -0.1599 0.9525 2.3108
C 0.3240 2.5642 -0.7392
H -1.1788 1.3685 -1.7300
H -1.6917 -2.2363 1.4231
C -0.1799 2.3956 0.6939
H 1.4162 2.6295 -0.7276
H 0.1687 3.2257 1.3096
H 1.3468 1.0447 1.4106
F -0.2210 -3.4118 2.0610
C 0.2490 -1.5019 0.7693
H 1.2486 -1.4884 1.2098
H -1.0759 -1.1876 -1.9230
F -0.6709 -1.4661 2.9442
H 1.2179 -2.7556 -0.7281
C -0.6593 -2.1549 1.7684
C 0.2541 -2.2735 -0.5790
H 1.4755 0.1230 -0.9245
C 0.3802 0.0921 -1.0081
H -0.0425 3.5039 -1.1547
C 0.2565 1.0650 1.3102
H -0.4941 -3.0664 -0.5860
C -0.0128 -1.2195 -1.6719
H 0.5357 -1.4231 -2.5907
C -0.1746 -0.0757 0.4049
H -1.2718 -0.0550 0.3202
C -0.0881 1.3926 -1.6317